## Tautomers (calculated, isolated molecules, 298.15 K, ±2 kJ/mol)

tautomer A: tautomer B; ΔH (A to B) (kJ/mol); ΔG (A to B) (kJ/mol); B at equilibrium (%)
- N=C(CO)c1nnoc1[N+](=O)[O-]: NC(C=O)c1nnoc1[N+](=O)[O-]; -16.2; -17.1; >99
- NC(=CO)c1nnoc1[N+](=O)[O-]: NC(C=O)c1nnoc1[N+](=O)[O-]; 1.6; 0.7; 43
- COC(=O)CNC(O)=CC(C)C: COC(=O)CNC(=O)CC(C)C; -111.4; -112.8; >99
- COC(O)=CNC(=O)CC(C)C: COC(=O)CNC(=O)CC(C)C; -91.0; -95.2; >99
- COC(=O)CN=C(O)CC(C)C: COC(=O)CNC(=O)CC(C)C; -58.1; -62.5; >99
- COC(O)=CNC(O)=CC(C)C: COC(=O)CNC(=O)CC(C)C; -210.0; -210.1; >99
- OCC1CC=C(O)C1O: O=C1C(O)CCC1CO; -39.3; -41.8; >99
- O=C1CCC(CO)C1O: O=C1C(O)CCC1CO; 1.9; 1.5; 36
- OCC1=C(O)C(O)CC1: O=C1C(O)CCC1CO; -38.1; -35.6; >99
- OCC1CCC(O)=C1O: O=C1C(O)CCC1CO; -31.5; -30.5; >99